# Computed bonds broken and formed (gas phase, 298.15 K, bond dissociation enthalpies in kJ/mol, machine-learned potential, ±3 kJ/mol)

COC(=O)CC(=O)c1cccc(C)c1 + OO (hydrogen peroxide) → Cc1cccc(C(=O)O)c1 + COC(=O)CO; broken C-C in COC(=O)CC(=O)c1cccc(C)c1 329, O-O in OO (hydrogen peroxide) 210; formed C-O in Cc1cccc(C(=O)O)c1 458, C-O in COC(=O)CO 380; ΔH 539 - 838 = -299 kJ/mol

COC(=O)CC(=O)c1cccc(C=O)c1 + CCl (chloromethane) → COC(=O)CC(=O)c1cccc(C(C)=O)c1 + Cl (hydrogen chloride); broken C-H in COC(=O)CC(=O)c1cccc(C=O)c1 382, C-Cl in CCl (chloromethane) 350; formed C-C in COC(=O)CC(=O)c1cccc(C(C)=O)c1 361, H-Cl in Cl (hydrogen chloride) 431; ΔH 732 - 792 = -60 kJ/mol

COC(=O)CC(=O)c1cccc(CO)c1 + N (ammonia) → COC(=O)CC(N)=O + OCc1ccccc1 (benzyl alcohol); broken C-C in COC(=O)CC(=O)c1cccc(CO)c1 414, N-H in N (ammonia) 449; formed C-N in COC(=O)CC(N)=O 426, C-H in OCc1ccccc1 (benzyl alcohol) 471; ΔH 863 - 897 = -34 kJ/mol